## Bond lengths and angles (calculated, isolated molecules, atoms numbered as in the SMILES, hydrogens last)

### CC(C)(C)CN[C@@H]1C[C@H]1NO

{"bond": "C1-C2", "length_angstrom": 1.527}
{"bond": "C2-C3", "length_angstrom": 1.526}
{"bond": "C2-C4", "length_angstrom": 1.526}
{"bond": "C2-C5", "length_angstrom": 1.530}
{"bond": "C5-N6", "length_angstrom": 1.458}
{"bond": "N6-C7", "length_angstrom": 1.431}
{"bond": "C7-C8", "length_angstrom": 1.501}
{"bond": "C8-C9", "length_angstrom": 1.503}
{"bond": "C9-N10", "length_angstrom": 1.432}
{"bond": "N10-O11", "length_angstrom": 1.443}
{"bond": "C9-C7", "length_angstrom": 1.493}

{"angle": "C1-C2-C3", "value_degrees": 109.8}
{"angle": "C1-C2-C4", "value_degrees": 109.3}
{"angle": "C1-C2-C5", "value_degrees": 110.3}
{"angle": "C3-C2-C4", "value_degrees": 109.6}
{"angle": "C3-C2-C5", "value_degrees": 110.1}
{"angle": "C4-C2-C5", "value_degrees": 107.8}
{"angle": "C2-C5-N6", "value_degrees": 113.1}
{"angle": "C5-N6-C7", "value_degrees": 112.2}
{"angle": "N6-C7-C8", "value_degrees": 117.6}
{"angle": "N6-C7-C9", "value_degrees": 116.2}
{"angle": "C8-C7-C9", "value_degrees": 60.3}
{"angle": "C7-C8-C9", "value_degrees": 59.6}
{"angle": "C8-C9-N10", "value_degrees": 115.6}
{"angle": "C8-C9-C7", "value_degrees": 60.1}

### CC[C@@]1(C)C[C@H]([C@@H](C)c2ccnnc2)c2ccccc21

{"bond": "C1-C2", "length_angstrom": 1.522}
{"bond": "C2-C3", "length_angstrom": 1.539}
{"bond": "C3-C4", "length_angstrom": 1.526}
{"bond": "C3-C5", "length_angstrom": 1.544}
{"bond": "C5-C6", "length_angstrom": 1.544}
{"bond": "C6-C7", "length_angstrom": 1.536}
{"bond": "C7-C8", "length_angstrom": 1.531}
{"bond": "C7-C9", "length_angstrom": 1.506}
{"bond": "C9:C10", "length_angstrom": 1.382}
{"bond": "C10:C11", "length_angstrom": 1.392}
{"bond": "C11:N12", "length_angstrom": 1.332}
{"bond": "N12:N13", "length_angstrom": 1.332}
{"bond": "N13:C14", "length_angstrom": 1.330}
{"bond": "C6-C15", "length_angstrom": 1.517}
{"bond": "C15:C16", "length_angstrom": 1.393}
{"bond": "C16:C17", "length_angstrom": 1.393}
{"bond": "C17:C18", "length_angstrom": 1.392}
{"bond": "C18:C19", "length_angstrom": 1.391}
{"bond": "C19:C20", "length_angstrom": 1.389}
{"bond": "C20-C3", "length_angstrom": 1.512}
{"bond": "C14:C9", "length_angstrom": 1.398}
{"bond": "C20:C15", "length_angstrom": 1.395}

{"angle": "C1-C2-C3", "value_degrees": 115.6}
{"angle": "C2-C3-C4", "value_degrees": 108.5}
{"angle": "C2-C3-C5", "value_degrees": 112.6}
{"angle": "C2-C3-C20", "value_degrees": 110.7}
{"angle": "C4-C3-C5", "value_degrees": 111.1}
{"angle": "C4-C3-C20", "value_degrees": 112.2}
{"angle": "C5-C3-C20", "value_degrees": 101.8}
{"angle": "C3-C5-C6", "value_degrees": 107.9}
{"angle": "C5-C6-C7", "value_degrees": 112.1}
{"angle": "C5-C6-C15", "value_degrees": 102.5}
{"angle": "C7-C6-C15", "value_degrees": 116.0}
{"angle": "C6-C7-C8", "value_degrees": 111.1}
{"angle": "C6-C7-C9", "value_degrees": 112.8}
{"angle": "C8-C7-C9", "value_degrees": 109.0}

### CC[C@@]1(C)C[C@H]([C@H](C)c2ccnnc2)c2ccccc21

{"bond": "C1-C2", "length_angstrom": 1.523}
{"bond": "C2-C3", "length_angstrom": 1.538}
{"bond": "C3-C4", "length_angstrom": 1.529}
{"bond": "C3-C5", "length_angstrom": 1.557}
{"bond": "C5-C6", "length_angstrom": 1.549}
{"bond": "C6-C7", "length_angstrom": 1.551}
{"bond": "C7-C8", "length_angstrom": 1.525}
{"bond": "C7-C9", "length_angstrom": 1.509}
{"bond": "C9:C10", "length_angstrom": 1.384}
{"bond": "C10:C11", "length_angstrom": 1.391}
{"bond": "C11:N12", "length_angstrom": 1.331}
{"bond": "N12:N13", "length_angstrom": 1.331}
{"bond": "N13:C14", "length_angstrom": 1.332}
{"bond": "C6-C15", "length_angstrom": 1.506}
{"bond": "C15:C16", "length_angstrom": 1.392}
{"bond": "C16:C17", "length_angstrom": 1.391}
{"bond": "C17:C18", "length_angstrom": 1.395}
{"bond": "C18:C19", "length_angstrom": 1.391}
{"bond": "C19:C20", "length_angstrom": 1.392}
{"bond": "C20-C3", "length_angstrom": 1.511}
{"bond": "C14:C9", "length_angstrom": 1.399}
{"bond": "C20:C15", "length_angstrom": 1.388}

{"angle": "C1-C2-C3", "value_degrees": 114.9}
{"angle": "C2-C3-C4", "value_degrees": 108.8}
{"angle": "C2-C3-C5", "value_degrees": 111.5}
{"angle": "C2-C3-C20", "value_degrees": 110.7}
{"angle": "C4-C3-C5", "value_degrees": 111.4}
{"angle": "C4-C3-C20", "value_degrees": 111.2}
{"angle": "C5-C3-C20", "value_degrees": 103.2}
{"angle": "C3-C5-C6", "value_degrees": 108.6}
{"angle": "C5-C6-C7", "value_degrees": 114.1}
{"angle": "C5-C6-C15", "value_degrees": 103.9}
{"angle": "C7-C6-C15", "value_degrees": 112.7}
{"angle": "C6-C7-C8", "value_degrees": 110.1}
{"angle": "C6-C7-C9", "value_degrees": 111.5}
{"angle": "C8-C7-C9", "value_degrees": 113.4}

### OOC/C=C/c1ccco1

{"bond": "O1-O2", "length_angstrom": 1.446}
{"bond": "O2-C3", "length_angstrom": 1.425}
{"bond": "C3-C4", "length_angstrom": 1.492}
{"bond": "C4=C5", "length_angstrom": 1.339}
{"bond": "C5-C6", "length_angstrom": 1.442}
{"bond": "C6:C7", "length_angstrom": 1.363}
{"bond": "C7:C8", "length_angstrom": 1.428}
{"bond": "C8:C9", "length_angstrom": 1.355}
{"bond": "C9:O10", "length_angstrom": 1.359}
{"bond": "O10:C6", "length_angstrom": 1.364}

{"angle": "O1-O2-C3", "value_degrees": 106.7}
{"angle": "O2-C3-C4", "value_degrees": 112.4}
{"angle": "C3-C4-C5", "value_degrees": 122.4}
{"angle": "C4-C5-C6", "value_degrees": 125.4}
{"angle": "C5-C6-C7", "value_degrees": 131.6}
{"angle": "C5-C6-O10", "value_degrees": 118.5}
{"angle": "C7-C6-O10", "value_degrees": 109.9}
{"angle": "C6-C7-C8", "value_degrees": 106.5}
{"angle": "C7-C8-C9", "value_degrees": 105.9}
{"angle": "C8-C9-O10", "value_degrees": 110.8}
{"angle": "C9-O10-C6", "value_degrees": 106.9}

### OOC/C=C\c1ccco1

{"bond": "O1-O2", "length_angstrom": 1.454}
{"bond": "O2-C3", "length_angstrom": 1.418}
{"bond": "C3-C4", "length_angstrom": 1.500}
{"bond": "C4=C5", "length_angstrom": 1.340}
{"bond": "C5-C6", "length_angstrom": 1.443}
{"bond": "C6:C7", "length_angstrom": 1.364}
{"bond": "C7:C8", "length_angstrom": 1.428}
{"bond": "C8:C9", "length_angstrom": 1.355}
{"bond": "C9:O10", "length_angstrom": 1.360}
{"bond": "O10:C6", "length_angstrom": 1.367}

{"angle": "O1-O2-C3", "value_degrees": 105.9}
{"angle": "O2-C3-C4", "value_degrees": 111.4}
{"angle": "C3-C4-C5", "value_degrees": 126.7}
{"angle": "C4-C5-C6", "value_degrees": 127.4}
{"angle": "C5-C6-C7", "value_degrees": 131.2}
{"angle": "C5-C6-O10", "value_degrees": 119.2}
{"angle": "C7-C6-O10", "value_degrees": 109.7}
{"angle": "C6-C7-C8", "value_degrees": 106.6}
{"angle": "C7-C8-C9", "value_degrees": 106.0}
{"angle": "C8-C9-O10", "value_degrees": 110.7}
{"angle": "C9-O10-C6", "value_degrees": 107.0}